# Geometry of CC(=O)[C@H]1OCC[C@@]2(C(=O)Cc3ccncn3)CCCCS[C@H]12, C17H22N2O3S (computed, gas phase, Å, at the energy minimum)

Rotational constants (GHz): 0.389, 0.179, 0.147

45
CC(=O)[C@H]1OCC[C@@]2(C(=O)Cc3ccncn3)CCCCS[C@H]12 C17H22N2O3S
O 2.18 -3.88 0.13
N 0.45 2.97 -2.37
C 0.35 2.47 -0.00
H -2.04 1.76 2.76
H 0.23 -5.47 -0.13
C -1.32 -1.63 3.06
C -1.80 -0.23 3.47
C 2.52 3.01 -1.19
C 1.06 -3.51 -0.10
H -1.15 -2.00 0.44
H -2.19 1.43 0.50
H 0.71 3.03 0.86
C 0.04 -0.68 -2.18
O 0.26 -2.01 -1.73
H -1.35 0.03 4.43
H 0.60 3.38 -4.38
C 1.14 2.85 -1.23
O 1.70 0.63 0.63
H -0.29 -0.76 -3.21
H -2.58 -0.20 0.94
H -1.16 1.03 -1.69
C -0.60 0.03 0.17
H 4.22 3.47 -2.43
H -0.42 1.14 2.57
S 0.31 -1.67 2.27
H -2.03 -2.10 2.38
H -2.88 -0.28 3.63
H 3.07 2.89 -0.27
H -1.25 -2.27 3.94
H -0.69 2.70 -0.18
C -1.48 0.88 2.47
C 3.15 3.33 -2.38
H 1.74 -1.52 -0.37
H -0.74 -4.26 -1.01
H 0.99 -0.13 -2.16
H -0.73 -4.28 0.76
N 2.48 3.46 -3.53
C -1.79 0.54 1.00
C 1.16 3.28 -3.46
C -0.12 -4.45 -0.13
C -1.00 0.01 -1.32
C 0.79 -2.04 -0.41
C 0.58 0.99 0.32
C -0.23 -1.41 0.55
H -1.95 -0.53 -1.41